**Reaction thermochemistry (calculated, gas phase, 298.15 K, from a machine-learned potential, ±0.8 kcal/mol)**

reaction: ΔH (kcal/mol) | Gibbs energy of reaction (kcal/mol)
c1c2c(cc3n[nH]nc13)SCCC2 + chlorine, ClCl ⇌ ClC1CSc2cc3n[nH]nc3cc2C1 + hydrogen chloride, Cl: -31.0 | -30.2
c1c2c(cc3n[nH]nc13)SCCC2 + hydrogen peroxide, OO ⇌ O=S1CCCc2cc3n[nH]nc3cc21 + water, O: -49.2 | -47.6
c1c2c(cc3n[nH]nc13)SCCC2 + chlorine, ClCl ⇌ ClC1CCSc2cc3n[nH]nc3cc21 + hydrogen chloride, Cl: -30.1 | -29.3
c1c2c(cc3n[nH]nc13)SCCC2 + nitric acid, O[N+](=O)[O-] ⇌ O=[N+]([O-])c1c2c(cc3n[nH]nc13)SCCC2 + water, O: -23.8 | -22.5
c1c2c(cc3n[nH]nc13)SCCC2 + chlorine, ClCl ⇌ Clc1c2c(cc3n[nH]nc13)SCCC2 + hydrogen chloride, Cl: -28.0 | -27.5
c1c2c(cc3n[nH]nc13)SCCC2 + chlorine, ClCl ⇌ Clc1c2c(cc3n[nH]nc13)CCCS2 + hydrogen chloride, Cl: -27.9 | -27.3
c1c2c(cc3n[nH]nc13)SCCC2 + nitric acid, O[N+](=O)[O-] ⇌ O=[N+]([O-])c1c2c(cc3n[nH]nc13)CCCS2 + water, O: -23.0 | -21.6